Vibrations of CC(C)(C)[C@H]1CC[C@H](/C=N\c2ncsn2)C[C@@H]1[Si](C)(C)C, C16H29N3SSi, computed (gas phase, harmonic)

Vibrational wavenumbers, cm⁻¹: 17, 23, 33, 42, 70, 74, 86, 102, 142, 158, 163, 169, 177, 191, 193, 207, 213, 223, 246, 254, 261, 290, 294, 322, 326, 344, 359, 370, 392, 402, 432, 440, 469, 507, 517, 564, 592, 610, 635, 658, 675, 694, 695, 698, 724, 742, 766, 791, 800, 819, 843, 849, 857, 859, 864, 873, 883, 897, 930, 944, 946, 951, 957, 964, 978, 994, 1033, 1045, 1065, 1089, 1121, 1128, 1133, 1160, 1194, 1222, 1247, 1248, 1254, 1267, 1286, 1287, 1294, 1298, 1310, 1323, 1329, 1341, 1349, 1371, 1378, 1380, 1397, 1398, 1400, 1404, 1430, 1448, 1457, 1458, 1460, 1471, 1472, 1476, 1486, 1489, 1493, 1494, 1501, 1507, 1510, 1518, 1521, 1529, 1714, 2964, 3000, 3021, 3022, 3024, 3024, 3025, 3026, 3028, 3033, 3038, 3073, 3086, 3089, 3093, 3095, 3095, 3102, 3104, 3105, 3106, 3107, 3108, 3110, 3113, 3116, 3118, 3124, 3231
Zero-point energy: 1130.0 kJ/mol
Entropy at 298.15 K (vibrations below 60 cm^-1 counted as 60): 679.1 J/(mol K)
Rotational constants (GHz): 0.360, 0.167, 0.154